Computed conformers (isolated molecules, atoms numbered as in the SMILES, hydrogens last, from a machine-learned potential, ±0.1 kcal/mol)

O=Cc1cc(CNC2CCCCC2)c[nH]1

conformer	shape	energy above the lowest (kcal/mol)
1	O1-C2-C3-C4 179°; C4-C5-C6-N7 -49°; C5-C6-N7-C8 177°; C6-N7-C8-C9 62°; N7 on C8 equatorial	0.00
2	O1-C2-C3-C4 179°; C4-C5-C6-N7 -152°; C5-C6-N7-C8 93°; C6-N7-C8-C9 168°; N7 on C8 equatorial	0.25
3	O1-C2-C3-C4 179°; C4-C5-C6-N7 71°; C5-C6-N7-C8 53°; C6-N7-C8-C9 67°; N7 on C8 axial	0.51
4	O1-C2-C3-C4 -180°; C4-C5-C6-N7 -73°; C5-C6-N7-C8 -58°; C6-N7-C8-C9 95°; N7 on C8 equatorial	1.41
5	O1-C2-C3-C4 -180°; C4-C5-C6-N7 71°; C5-C6-N7-C8 59°; C6-N7-C8-C9 146°; N7 on C8 axial	2.31

CN(C)[C@H]1[C@H](C(=O)OCS(C)(=O)=O)NN[C@H]1N

conformer	shape	energy above the lowest (kcal/mol)
1	C1-N2-C4-C5 62°; C4-C5-C6-O7 -34°; C5-C6-O8-C9 179°; C6-O8-C9-S10 79°; O8-C9-S10-C11 -104°	0.00
2	C1-N2-C4-C5 174°; C4-C5-C6-O7 -56°; C5-C6-O8-C9 174°; C6-O8-C9-S10 -101°; O8-C9-S10-C11 60°; hydrogen bond N17-H···N2 2.19 Å	2.37
3	C1-N2-C4-C5 -59°; C4-C5-C6-O7 142°; C5-C6-O8-C9 -160°; C6-O8-C9-S10 103°; O8-C9-S10-C11 -68°	2.78
4	C1-N2-C4-C5 80°; C4-C5-C6-O7 -90°; C5-C6-O8-C9 -168°; C6-O8-C9-S10 100°; O8-C9-S10-C11 70°; hydrogen bond N14-H···O7 2.25 Å; hydrogen bond N17-H···N2 2.24 Å	3.31
5	C1-N2-C4-C5 -61°; C4-C5-C6-O7 -106°; C5-C6-O8-C9 173°; C6-O8-C9-S10 -100°; O8-C9-S10-C11 -63°; hydrogen bond N14-H···O7 2.23 Å	4.91

CN(C)[C@H]1[C@H](N)NN[C@@H]1C(=O)OCS(C)(=O)=O

conformer	shape	energy above the lowest (kcal/mol)
1	C1-N2-C4-C5 76°; C4-C5-N6-H26 -68°; N8-C9-C10-O11 -18°; C9-C10-O12-C13 170°; C10-O12-C13-S14 -91°; hydrogen bond N8-H···O11 2.27 Å	0.00
2	C1-N2-C4-C5 -69°; C4-C5-N6-H26 47°; N8-C9-C10-O11 -85°; C9-C10-O12-C13 -168°; C10-O12-C13-S14 98°	1.26
3	C1-N2-C4-C5 -154°; C4-C5-N6-H26 -176°; N8-C9-C10-O11 -164°; C9-C10-O12-C13 -178°; C10-O12-C13-S14 151°	2.28
4	C1-N2-C4-C5 -74°; C4-C5-N6-H26 68°; N8-C9-C10-O11 6°; C9-C10-O12-C13 170°; C10-O12-C13-S14 -86°	3.30
5	C1-N2-C4-C5 172°; C4-C5-N6-H26 -173°; N8-C9-C10-O11 -32°; C9-C10-O12-C13 172°; C10-O12-C13-S14 -75°; hydrogen bond N8-H···O11 2.27 Å	3.77

CN(C)[C@H]1[C@@H](N)NN[C@H]1C(=O)OCS(C)(=O)=O

conformer	shape	energy above the lowest (kcal/mol)
1	C1-N2-C4-C5 168°; C4-C5-N6-H26 48°; N8-C9-C10-O11 -147°; C9-C10-O12-C13 178°; C10-O12-C13-S14 -107°	0.00
2	C1-N2-C4-C5 46°; C4-C5-N6-H26 50°; N8-C9-C10-O11 30°; C9-C10-O12-C13 -173°; C10-O12-C13-S14 -101°; hydrogen bond N6-H···O11 2.17 Å; hydrogen bond N8-H···O11 2.29 Å	1.50
3	C1-N2-C4-C5 64°; C4-C5-N6-H26 59°; N8-C9-C10-O11 -110°; C9-C10-O12-C13 -162°; C10-O12-C13-S14 106°	2.04
4	C1-N2-C4-C5 176°; C4-C5-N6-H26 65°; N8-C9-C10-O11 40°; C9-C10-O12-C13 -179°; C10-O12-C13-S14 174°; hydrogen bond N6-H···O11 2.19 Å	4.22
5	C1-N2-C4-C5 51°; C4-C5-N6-H26 58°; N8-C9-C10-O11 -125°; C9-C10-O12-C13 175°; C10-O12-C13-S14 -96°	5.29

CN(C)[C@@H]1[C@H](C(=O)OCS(C)(=O)=O)NN[C@H]1N

conformer	shape	energy above the lowest (kcal/mol)
1	C1-N2-C4-C5 -159°; C4-C5-C6-O7 -103°; C5-C6-O8-C9 -175°; C6-O8-C9-S10 97°; O8-C9-S10-C11 -72°	0.00
2	C1-N2-C4-C5 70°; C4-C5-C6-O7 77°; C5-C6-O8-C9 179°; C6-O8-C9-S10 -97°; O8-C9-S10-C11 67°	1.34
3	C1-N2-C4-C5 167°; C4-C5-C6-O7 111°; C5-C6-O8-C9 -171°; C6-O8-C9-S10 77°; O8-C9-S10-C11 -106°	1.54
4	C1-N2-C4-C5 90°; C4-C5-C6-O7 -91°; C5-C6-O8-C9 -178°; C6-O8-C9-S10 101°; O8-C9-S10-C11 43°; hydrogen bond N14-H···O7 2.28 Å	2.27
5	C1-N2-C4-C5 -68°; C4-C5-C6-O7 -75°; C5-C6-O8-C9 171°; C6-O8-C9-S10 -99°; O8-C9-S10-C11 -66°; hydrogen bond N15-H···O7 2.15 Å	2.65

C#CC1CCN(N)CC1

conformer	shape	energy above the lowest (kcal/mol)
1	C5-N6-N7-H16 41°; C2 on C3 equatorial; N7 on N6 equatorial	0.00
2	C5-N6-N7-H16 163°; C2 on C3 axial; N7 on N6 equatorial	0.10
3	C5-N6-N7-H16 -176°; C2 on C3 equatorial; N7 on N6 equatorial	2.23
4	C5-N6-N7-H16 67°; C2 on C3 axial; N7 on N6 equatorial	2.65
5	C5-N6-N7-H16 -79°	6.51